**Conformers, computed (gas phase, atoms numbered as in the SMILES, hydrogens last, ±0.1 kcal/mol)**

c1nnncc1O[C@@H]1CC[C@@H]2CCCNCC[C@@H]2CC1

conformer: shape | energy above the lowest (kcal/mol)
1: C5-C6-O7-C8 0°; C6-O7-C8-C9 -159° | 0.00
2: C5-C6-O7-C8 178°; C6-O7-C8-C9 -76° | 0.52
3: C5-C6-O7-C8 -179°; C6-O7-C8-C9 -74° | 2.15
4: C5-C6-O7-C8 -179°; C6-O7-C8-C9 -160° | 2.21

c1nnnn1CN[C@H]1CCCCN1

1: N4-N5-C6-N7 -72°; N5-C6-N7-C8 -53°; C6-N7-C8-C9 176°; N7 on C8 equatorial | 0.00
2: N4-N5-C6-N7 117°; N5-C6-N7-C8 -71°; C6-N7-C8-C9 172°; N7 on C8 equatorial | 3.28
3: N4-N5-C6-N7 -142°; N5-C6-N7-C8 96°; C6-N7-C8-C9 -63°; N7 on C8 equatorial | 3.66
4: N4-N5-C6-N7 -95°; N5-C6-N7-C8 -157°; C6-N7-C8-C9 -51°; N7 on C8 equatorial | 4.26
5: N4-N5-C6-N7 -132°; N5-C6-N7-C8 -161°; C6-N7-C8-C9 175°; N7 on C8 equatorial | 4.29

c1nnnn1CS[C@H]1CN[C@H]2CNCN[C@H]21

1: N4-N5-C6-S7 99°; N5-C6-S7-C8 -66°; C6-S7-C8-C9 -173°; N10 on C11 axial; C8 on C16 equatorial | 0.00
2: N4-N5-C6-S7 -122°; N5-C6-S7-C8 60°; C6-S7-C8-C9 165°; N10 on C11 axial; C8 on C16 equatorial | 0.50
3: N4-N5-C6-S7 -74°; N5-C6-S7-C8 -63°; C6-S7-C8-C9 -176°; N10 on C11 axial; C8 on C16 equatorial | 1.99
4: N4-N5-C6-S7 99°; N5-C6-S7-C8 135°; C6-S7-C8-C9 -177°; N10 on C11 axial; C8 on C16 equatorial | 3.12
5: N4-N5-C6-S7 -62°; N5-C6-S7-C8 -56°; C6-S7-C8-C9 84°; N10 on C11 axial; C8 on C16 equatorial | 3.84

c1nnnn1CS[C@H]1CN[C@H]2CNCN[C@@H]21

1: N4-N5-C6-S7 106°; N5-C6-S7-C8 -61°; C6-S7-C8-C9 -44°; N10 on C11 equatorial; C8 on C16 equatorial | 0.00
2: N4-N5-C6-S7 -73°; N5-C6-S7-C8 -69°; C6-S7-C8-C9 -176°; N10 on C11 equatorial; C8 on C16 equatorial | 0.39
3: N4-N5-C6-S7 131°; N5-C6-S7-C8 -81°; C6-S7-C8-C9 -72°; N10 on C11 equatorial; C8 on C16 equatorial | 0.70
4: N4-N5-C6-S7 106°; N5-C6-S7-C8 -67°; C6-S7-C8-C9 81°; N10 on C11 equatorial; C8 on C16 equatorial | 0.78
5: N4-N5-C6-S7 -105°; N5-C6-S7-C8 66°; C6-S7-C8-C9 -81°; N10 on C11 equatorial; C8 on C16 equatorial | 0.81

c1nnnn1CS[C@H]1CN[C@@H]2CNCN[C@H]21

1: N4-N5-C6-S7 -121°; N5-C6-S7-C8 77°; C6-S7-C8-C9 -69°; N10 on C11 equatorial; C8 on C16 equatorial | 0.00
2: N4-N5-C6-S7 102°; N5-C6-S7-C8 -57°; C6-S7-C8-C9 -178°; N10 on C11 equatorial; C8 on C16 equatorial | 0.59
3: N4-N5-C6-S7 107°; N5-C6-S7-C8 -65°; C6-S7-C8-C9 79°; N10 on C11 equatorial; C8 on C16 equatorial | 0.78
4: N4-N5-C6-S7 -116°; N5-C6-S7-C8 63°; C6-S7-C8-C9 77°; N10 on C11 equatorial; C8 on C16 equatorial | 1.53
5: N4-N5-C6-S7 -108°; N5-C6-S7-C8 -175°; C6-S7-C8-C9 164°; N10 on C11 equatorial; C8 on C16 equatorial | 2.28

c1nnsc1C[C@H]1CC[C@H]2OCCC[C@H]2C1

1: S4-C5-C6-C7 -63°; C5-C6-C7-C8 178°; C6 on C7 equatorial; O11 on C10 axial; C14 on C15 equatorial; C9 on C10 equatorial; C16 on C15 axial | 0.00
2: S4-C5-C6-C7 -95°; C5-C6-C7-C8 -66°; C6 on C7 equatorial; O11 on C10 axial; C14 on C15 equatorial; C9 on C10 equatorial; C16 on C15 axial | 1.01
3: S4-C5-C6-C7 -175°; C5-C6-C7-C8 -66°; C6 on C7 equatorial; O11 on C10 axial; C14 on C15 equatorial; C9 on C10 equatorial; C16 on C15 axial | 3.11
4: S4-C5-C6-C7 -65°; C5-C6-C7-C8 178° | 6.11
5: S4-C5-C6-C7 62°; C5-C6-C7-C8 61° | 6.22